## Bond dissociation enthalpy by substituent (computed, isolated molecules, 298.15 K, ±0.02 eV)

substituent: molecule, product, bond dissociation enthalpy (eV)
vinyl: C=CCC(C)CC#N, C=C[CH]C(C)CC#N + [H], 3.770
phenyl: CC(CC#N)Cc1ccccc1, CC([CH]c1ccccc1)CC#N + [H], 3.894
ethynyl: C#CCC(C)CC#N, C#C[CH]C(C)CC#N + [H], 3.924
formyl: CC(CC#N)CC=O, CC([CH]C=O)CC#N + [H], 4.001
methylthio: CSCC(C)CC#N, CS[CH]C(C)CC#N + [H], 4.030
acetamido: CC(=O)NCC(C)CC#N, CC(=O)N[CH]C(C)CC#N + [H], 4.091
carbamoyl: CC(CC#N)CC(N)=O, CC([CH]C(N)=O)CC#N + [H], 4.147
hydroxy: CC(CO)CC#N, CC([CH]O)CC#N + [H], 4.147
methoxy: COCC(C)CC#N, CO[CH]C(C)CC#N + [H], 4.151
aminomethyl: CC(CC#N)CCN, CC([CH]CN)CC#N + [H], 4.322
fluoro: CC(CF)CC#N, CC([CH]F)CC#N + [H], 4.350
methylsulfonyl: CC(CC#N)CS(C)(=O)=O, CC([CH]S(C)(=O)=O)CC#N + [H], 4.366